Calculated positions (Å), relaxed positions (Å), forces (eV/Å, ±0.009) and work on the way back, half of force times distance (eV), distorted molecules. Atoms in the order of the SMILES, hydrogens last

# C/N=C(\COc1ccccc1)OC(F)(F)F

atom,x (Å),y (Å),z (Å),x0 (Å),y0 (Å),z0 (Å),Fx (eV/Å),Fy (eV/Å),Fz (eV/Å),work (eV)
C1,-0.145,0.820,2.499,-0.145,0.820,2.499,0.002,0.013,0.022,0.000
N2,-1.074,-0.114,1.883,-1.074,-0.114,1.883,-0.016,-0.037,-0.088,0.000
C3,-1.570,0.139,0.766,-1.570,0.139,0.766,0.220,0.231,0.168,0.000
C4,-1.362,1.314,-0.170,-1.362,1.314,-0.170,-0.016,-0.011,-0.019,0.000
O5,-0.017,1.719,-0.251,-0.017,1.719,-0.251,-0.011,-0.026,-0.003,0.000
C6,0.872,0.843,-0.816,0.872,0.843,-0.816,-0.002,0.033,0.009,0.000
C7,0.518,-0.371,-1.394,0.518,-0.371,-1.394,0.044,0.011,0.002,0.000
C8,1.517,-1.174,-1.943,1.517,-1.174,-1.943,-0.022,-0.029,-0.009,0.000
C9,2.845,-0.780,-1.917,2.845,-0.780,-1.917,0.032,-0.019,-0.004,0.000
C10,3.185,0.439,-1.332,3.185,0.439,-1.332,0.001,0.023,-0.001,0.000
C11,2.205,1.249,-0.782,2.205,1.249,-0.782,-0.016,-0.009,0.005,0.000
O12,-2.494,-0.717,0.176,-2.494,-0.717,0.176,-0.657,-0.539,0.867,0.000
C13,-2.911,-1.825,0.852,-2.911,-1.825,0.852,-0.979,0.494,1.784,0.000
F14,-3.624,-1.470,2.226,-3.505,-1.530,1.998,2.161,-1.164,-4.320,0.656
F15,-1.928,-2.677,1.088,-1.928,-2.677,1.088,-0.821,0.578,0.534,0.000
F16,-3.797,-2.424,0.068,-3.797,-2.424,0.068,0.137,0.471,1.073,0.000
H17,-0.230,0.714,3.576,-0.230,0.714,3.576,-0.004,-0.012,-0.012,0.000
H18,0.873,0.557,2.209,0.873,0.557,2.209,-0.020,-0.006,0.003,0.000
H19,-0.322,1.859,2.223,-0.322,1.859,2.223,0.002,-0.005,-0.006,0.000
H20,-1.767,1.063,-1.152,-1.767,1.063,-1.152,0.004,0.011,0.001,0.000
H21,-1.904,2.176,0.215,-1.904,2.176,0.215,-0.004,-0.005,0.000,0.000
H22,-0.507,-0.706,-1.429,-0.507,-0.706,-1.429,-0.021,-0.007,-0.007,0.000
H23,1.240,-2.119,-2.391,1.240,-2.119,-2.391,0.008,0.010,0.002,0.000
H24,3.611,-1.412,-2.344,3.611,-1.412,-2.344,-0.012,0.006,0.003,0.000
H25,4.217,0.760,-1.305,4.217,0.760,-1.305,-0.009,-0.009,-0.001,0.000
H26,2.448,2.198,-0.326,2.448,2.198,-0.326,-0.003,-0.002,-0.001,0.000

Sum of the work: 0.656 eV. Energy above the relaxed shape: 0.860 eV

# C#CC[C@@H](C=C)N/C=C\OC

atom,x (Å),y (Å),z (Å),x0 (Å),y0 (Å),z0 (Å),Fx (eV/Å),Fy (eV/Å),Fz (eV/Å),work (eV)
C1,-4.622,1.102,0.740,-4.622,1.102,0.740,0.026,0.000,0.005,0.000
C2,-3.446,1.011,0.987,-3.446,1.011,0.987,-0.034,0.009,-0.008,0.000
C3,-2.020,0.869,1.269,-2.020,0.869,1.269,0.013,0.008,-0.021,0.000
C4,-1.314,-0.104,0.311,-1.314,-0.104,0.311,0.109,0.052,-0.004,0.000
C5,-1.458,0.353,-1.119,-1.458,0.353,-1.119,0.002,-0.003,0.018,0.000
C6,-0.442,0.653,-1.927,-0.442,0.653,-1.927,-0.010,0.014,-0.006,0.000
N7,0.053,-0.268,0.769,0.053,-0.268,0.769,-0.113,0.239,0.170,0.000
C8,0.759,-1.369,0.283,0.759,-1.369,0.283,-0.499,-1.001,-0.090,0.000
C9,2.058,-1.342,-0.023,2.058,-1.342,-0.023,-4.013,-7.639,-0.367,0.000
O10,2.658,-0.295,0.023,2.741,-0.152,0.029,6.971,9.502,0.314,0.970
C11,4.144,-0.303,-0.054,4.144,-0.303,-0.054,-1.371,-0.941,0.016,0.000
H12,-5.658,1.190,0.528,-5.658,1.190,0.528,-0.005,0.000,0.003,0.000
H13,-1.536,1.846,1.197,-1.536,1.846,1.197,-0.011,-0.014,0.001,0.000
H14,-1.879,0.507,2.286,-1.879,0.507,2.286,0.004,-0.007,-0.001,0.000
H15,-1.804,-1.076,0.414,-1.804,-1.076,0.414,0.001,-0.013,-0.005,0.000
H16,-2.477,0.448,-1.475,-2.477,0.448,-1.475,-0.011,0.003,-0.023,0.000
H17,0.589,0.560,-1.611,0.589,0.560,-1.611,-0.019,-0.010,0.005,0.000
H18,-0.625,0.993,-2.936,-0.625,0.993,-2.936,0.004,-0.001,0.001,0.000
H19,0.595,0.583,0.691,0.595,0.583,0.691,-0.040,0.035,-0.025,0.000
H20,0.210,-2.296,0.203,0.210,-2.296,0.203,-0.014,0.026,0.014,0.000
H21,2.607,-2.219,-0.334,2.607,-2.219,-0.334,-0.241,-0.469,-0.039,0.000
H22,4.572,0.695,-0.037,4.572,0.695,-0.037,-0.642,0.130,0.039,0.000
H23,4.428,-0.802,-0.983,4.428,-0.802,-0.983,-0.040,0.029,0.056,0.000
H24,4.524,-0.876,0.794,4.524,-0.876,0.794,-0.067,0.054,-0.054,0.000

Sum of the work: 0.970 eV. Energy above the relaxed shape: 0.839 eV